Bond strengths (computed, isolated molecules, 298.15 K, machine-learned potential, ±0.5 kcal/mol)

Cn1nccc1OCN:

bond: radicals formed, bond dissociation enthalpy (kcal/mol)
C-N: [CH3] (methyl radical) + NCOC1=CC=N[N]1, 79.8
C-O: Cn1[c]ccn1 + NC[O], 107.4
C-O: Cn1nccc1[O] + [CH2]N, 54.3
C-N: [CH2]Oc1ccnn1C + [NH2] (amino radical), 91.1
C-H: [CH2]n1nccc1OCN + [H] (hydrogen atom), 94.1
C-H: Cn1n[c]cc1OCN + [H] (hydrogen atom), 116.5
C-H: Cn1nc[c]c1OCN + [H] (hydrogen atom), 119.9
C-H: Cn1nccc1O[CH]N + [H] (hydrogen atom), 97.0
N-H: Cn1nccc1OC[NH] + [H] (hydrogen atom), 103.5

C=CC=C(O)CC=O:

C-C: [CH]=C (vinyl radical) + [CH]=C(O)CC=O, 118.9
C-O: C=CC=[C]CC=O + [OH] (hydroxyl radical), 111.2
C-C: C=CC=[C]O + [CH2]C=O, 95.9
C-C: [CH2]C(O)=CC=C + [CH]=O (formyl radical), 65.2
C-H: [CH]=CC=C(O)CC=O + [H] (hydrogen atom), 111.6
C-H: C=[C]C=C(O)CC=O + [H] (hydrogen atom), 100.3
C-H: C=C[C]=C(O)CC=O + [H] (hydrogen atom), 106.5
O-H: C=CC=C([O])CC=O + [H] (hydrogen atom), 76.6
C-H: C=CC=C(O)[CH]C=O + [H] (hydrogen atom), 71.1
C-H: C=CC=C(O)C[C]=O + [H] (hydrogen atom), 90.0

N#CC(O)C(=O)OCS:

C-C: [C]#N + O=C([CH]O)OCS, 97.7
C-O: N#C[CH]C(=O)OCS + [OH] (hydroxyl radical), 82.5
C-C: N#C[CH]O + O=[C]OCS, 78.0
C-O: N#CC(O)[C]=O + [O]CS, 101.8
C-O: N#CC(O)C([O])=O + [CH2]S, 88.2
C-S: [CH2]OC(=O)C(O)C#N + [SH] (sulfanyl radical), 75.1
C-H: N#C[C](O)C(=O)OCS + [H] (hydrogen atom), 81.4
O-H: N#CC([O])C(=O)OCS + [H] (hydrogen atom), 112.1
C-H: N#CC(O)C(=O)O[CH]S + [H] (hydrogen atom), 97.5
S-H: N#CC(O)C(=O)OC[S] + [H] (hydrogen atom), 87.9